Computed bond dissociation enthalpies of OC(Cl)C(F)C1CCCc2nncnc2CC1 (gas phase, 298.15 K, ±0.6 kcal/mol):

bond	radicals formed	bond dissociation enthalpy (kcal/mol)
C-F	OC(Cl)[CH]C1CCCc2nncnc2CC1 + [F]	112.6
C-H	OC(Cl)C(F)C1CCCc2nn[c]nc2CC1 + [H]	109.4
O-H	[O]C(Cl)C(F)C1CCCc2nncnc2CC1 + [H]	107.7
C-H	OC(Cl)C(F)C1C[CH]Cc2nncnc2CC1 + [H]	99.2
C-H	OC(Cl)C(F)C1[CH]Cc2ncnnc2CCC1 + [H]	97.8
C-H	OC(Cl)[C](F)C1CCCc2nncnc2CC1 + [H]	97.7
C-H	O[C](Cl)C(F)C1CCCc2nncnc2CC1 + [H]	96.7
C-H	OC(Cl)C(F)C1[CH]CCc2nncnc2CC1 + [H]	96.6
C-O	[OH] + FC([CH]Cl)C1CCCc2nncnc2CC1	95.8
C-H	OC(Cl)C(F)C1C[CH]c2ncnnc2CCC1 + [H]	95.8
C-H	OC(Cl)C(F)C1CC[CH]c2nncnc2CC1 + [H]	94.5
C-H	OC(Cl)C(F)[C]1CCCc2nncnc2CC1 + [H]	93.9
C-C	O[CH]Cl + F[CH]C1CCCc2nncnc2CC1	87.5
C-C	OC(Cl)[CH]F + [CH]1CCCc2nncnc2CC1	87.5
C-Cl	O[CH]C(F)C1CCCc2nncnc2CC1 + [Cl]	81.9